Tautomers, computed (gas phase, 298.15 K, machine-learned potential, ±1.6 kJ/mol)

tautomer A,tautomer B,ΔH (A to B) (kJ/mol),ΔG (A to B) (kJ/mol)
C=C(O)CCON=O,CC(=O)CCON=O,-46,-48
CC(O)=CCON=O,CC(=O)CCON=O,-39,-43
C=CC(C)C=[N+]([O-])O,C=CC(C)C[N+](=O)[O-],-55,-55
CN=c1[nH]scc1Cl,CNc1nscc1Cl,-90,-90
N#Cc1ccc(=O)[nH]n1,N#Cc1ccc(O)nn1,22,23
COCC=NCC(=N)O,COCC=NCC(N)=O,-52,-53
COCC=NC=C(N)O,COCC=NCC(N)=O,-63,-65
CP(C)COC(O)=CF,CP(C)COC(=O)CF,-112,-112